# Computed bond lengths and angles (gas phase, atoms numbered as in the SMILES, hydrogens last)

## c1ccc2cc3c(cc2c1)CCCC3

bond: length (Å)
- C1:C2: 1.414
- C2:C3: 1.370
- C3:C4: 1.418
- C4:C5: 1.412
- C5:C6: 1.376
- C6:C7: 1.423
- C7:C8: 1.376
- C8:C9: 1.412
- C9:C10: 1.418
- C7-C11: 1.511
- C11-C12: 1.522
- C12-C13: 1.522
- C13-C14: 1.522
- C10:C1: 1.370
- C9:C4: 1.418
- C14-C6: 1.511
- C1-H15: 1.081
- C2-H16: 1.081
- C3-H17: 1.082
- C5-H18: 1.084
- C8-H19: 1.085
- C10-H20: 1.082
- C11-H21: 1.094
- C11-H22: 1.091
- C12-H23: 1.094
- C12-H24: 1.090
- C13-H25: 1.094
- C13-H26: 1.090
- C14-H27: 1.091
- C14-H28: 1.094

angle: value (degrees)
- C2-C1-C10: 120.3
- C1-C2-C3: 120.3
- C2-C3-C4: 120.6
- C3-C4-C5: 122.3
- C3-C4-C9: 119.1
- C5-C4-C9: 118.6
- C4-C5-C6: 122.1
- C5-C6-C7: 119.3
- C5-C6-C14: 119.8
- C7-C6-C14: 120.9
- C6-C7-C8: 119.3
- C6-C7-C11: 121.0
- C8-C7-C11: 119.7
- C7-C8-C9: 122.1

## c1ccc2cc3cnncc3cc2c1

bond: length (Å)
- C1:C2: 1.422
- C2:C3: 1.364
- C3:C4: 1.425
- C4:C5: 1.400
- C5:C6: 1.389
- C6:C7: 1.430
- C7:N8: 1.301
- N8:N9: 1.385
- N9:C10: 1.301
- C10:C11: 1.430
- C11:C12: 1.388
- C12:C13: 1.400
- C13:C14: 1.425
- C14:C1: 1.364
- C13:C4: 1.432
- C11:C6: 1.414
- C1-H15: 1.081
- C2-H16: 1.081
- C3-H17: 1.082
- C5-H18: 1.083
- C7-H19: 1.084
- C10-H20: 1.084
- C12-H21: 1.083
- C14-H22: 1.082

angle: value (degrees)
- C2-C1-C14: 120.5
- C1-C2-C3: 120.5
- C2-C3-C4: 120.7
- C3-C4-C5: 121.6
- C3-C4-C13: 118.8
- C5-C4-C13: 119.6
- C4-C5-C6: 120.2
- C5-C6-C7: 124.0
- C5-C6-C11: 120.2
- C7-C6-C11: 115.7
- C6-C7-N8: 125.0
- C7-N8-N9: 119.2
- N8-N9-C10: 119.2
- N9-C10-C11: 125.0

## c1ccc2cc3nnccc3cc2c1

bond: length (Å)
- C1:C2: 1.425
- C2:C3: 1.362
- C3:C4: 1.428
- C4:C5: 1.393
- C5:C6: 1.395
- C6:N7: 1.379
- N7:N8: 1.288
- N8:C9: 1.376
- C9:C10: 1.361
- C10:C11: 1.415
- C11:C12: 1.395
- C12:C13: 1.394
- C13:C14: 1.428
- C14:C1: 1.363
- C13:C4: 1.435
- C11:C6: 1.421
- C1-H15: 1.081
- C2-H16: 1.081
- C3-H17: 1.082
- C5-H18: 1.082
- C9-H19: 1.079
- C10-H20: 1.082
- C12-H21: 1.083
- C14-H22: 1.082

angle: value (degrees)
- C2-C1-C14: 120.6
- C1-C2-C3: 120.4
- C2-C3-C4: 120.8
- C3-C4-C5: 121.7
- C3-C4-C13: 118.8
- C5-C4-C13: 119.5
- C4-C5-C6: 120.4
- C5-C6-N7: 117.1
- C5-C6-C11: 120.2
- N7-C6-C11: 122.6
- C6-N7-N8: 120.0
- N7-N8-C9: 120.0
- N8-C9-C10: 123.9
- C9-C10-C11: 117.9

## c1ccc2cc3nscc3cc2c1

bond: length (Å)
- C1:C2: 1.429
- C2:C3: 1.360
- C3:C4: 1.434
- C4:C5: 1.387
- C5:C6: 1.405
- C6:N7: 1.351
- N7:S8: 1.618
- S8:C9: 1.676
- C9:C10: 1.397
- C10:C11: 1.406
- C11:C12: 1.386
- C12:C13: 1.433
- C13:C1: 1.359
- C12:C4: 1.445
- C10:C6: 1.439
- C1-H14: 1.081
- C2-H15: 1.081
- C3-H16: 1.082
- C5-H17: 1.081
- C9-H18: 1.077
- C11-H19: 1.082
- C13-H20: 1.082

angle: value (degrees)
- C2-C1-C13: 120.4
- C1-C2-C3: 120.6
- C2-C3-C4: 121.2
- C3-C4-C5: 121.1
- C3-C4-C12: 118.2
- C5-C4-C12: 120.6
- C4-C5-C6: 119.3
- C5-C6-N7: 124.2
- C5-C6-C10: 120.1
- N7-C6-C10: 115.8
- C6-N7-S8: 108.2
- N7-S8-C9: 98.4
- S8-C9-C10: 108.2
- C9-C10-C11: 130.3

## c1ccc2cnncc2c1

bond: length (Å)
- C1:C2: 1.412
- C2:C3: 1.374
- C3:C4: 1.410
- C4:C5: 1.420
- C5:N6: 1.307
- N6:N7: 1.369
- N7:C8: 1.307
- C8:C9: 1.420
- C9:C10: 1.410
- C10:C1: 1.374
- C9:C4: 1.402
- C1-H11: 1.081
- C2-H12: 1.081
- C3-H13: 1.081
- C5-H14: 1.084
- C8-H15: 1.083
- C10-H16: 1.081

angle: value (degrees)
- C2-C1-C10: 120.6
- C1-C2-C3: 120.6
- C2-C3-C4: 119.4
- C3-C4-C5: 124.0
- C3-C4-C9: 120.0
- C5-C4-C9: 116.0
- C4-C5-N6: 124.7
- C5-N6-N7: 119.3
- N6-N7-C8: 119.3
- N7-C8-C9: 124.7
- C8-C9-C10: 124.0
- C8-C9-C4: 116.0
- C10-C9-C4: 120.0
- C9-C10-C1: 119.4

## c1ccc2cscc2c1

bond: length (Å)
- C1:C2: 1.430
- C2:C3: 1.363
- C3:C4: 1.427
- C4:C5: 1.385
- C5:S6: 1.695
- S6:C7: 1.695
- C7:C8: 1.384
- C8:C9: 1.427
- C9:C1: 1.363
- C8:C4: 1.438
- C1-H10: 1.081
- C2-H11: 1.081
- C3-H12: 1.081
- C5-H13: 1.077
- C7-H14: 1.076
- C9-H15: 1.081

angle: value (degrees)
- C2-C1-C9: 121.3
- C1-C2-C3: 121.3
- C2-C3-C4: 119.2
- C3-C4-C5: 128.5
- C3-C4-C8: 119.5
- C5-C4-C8: 112.0
- C4-C5-S6: 111.1
- C5-S6-C7: 93.8
- S6-C7-C8: 111.1
- C7-C8-C9: 128.5
- C7-C8-C4: 112.0
- C9-C8-C4: 119.5
- C8-C9-C1: 119.2